Computed conformers (gas phase, atoms numbered as in the SMILES, hydrogens last, from a machine-learned potential, ±0.4 kJ/mol)

Oc1cnc(C2CC2)cn1:

conformer: shape | relative energy (kJ/mol)
1: H11-O1-C2-C3 -180°; N4-C5-C6-C7 34° | 0.0
2: H11-O1-C2-C3 -180°; N4-C5-C6-C7 -145° | 8.6
3: H11-O1-C2-C3 180°; N4-C5-C6-C7 -114° | 13.3
4: H11-O1-C2-C3 0°; N4-C5-C6-C7 -145° | 26.4
5: H11-O1-C2-C3 -1°; N4-C5-C6-C7 -44° | 31.3

Oc1cnc(Cl)cn1:

1: H9-O1-C2-C3 180° | 0.0
2: H9-O1-C2-C3 1° | 18.0

Oc1cnccn1:

1: H8-O1-C2-C3 180° | 0.0
2: H8-O1-C2-C3 0° | 18.5

Sc1cnc(Br)cn1:

1: H9-S1-C2-C3 179° | 0.0
2: H9-S1-C2-C3 -1° | 2.6

Sc1cnccn1:

1: H8-S1-C2-C3 179° | 0.0
2: H8-S1-C2-C3 0° | 2.7

c1ccc(Cc2cnccn2)cc1:

1: C3-C4-C5-C6 -74°; C4-C5-C6-C7 -96° | 0.0
2: C3-C4-C5-C6 -68°; C4-C5-C6-C7 -75° | 0.4
3: C3-C4-C5-C6 121°; C4-C5-C6-C7 -63° | 1.0